Calculated reaction thermochemistry (gas phase, 298.15 K, ±3 kJ/mol):

reaction: type | ΔH (kJ/mol) | ΔG (kJ/mol)
CC1CCCC1c1ccccc1 + acetaldehyde (CC=O) = CC(=O)C1CCCC1c1ccccc1 + methane (C): reverse of the exchange of groups with methane | -40.5 | -29.4
COC(C)(O)C1CCCC1c1ccccc1 = CC(=O)C1CCCC1c1ccccc1 + methanol (CO): reverse of the addition of methanol to the carbonyl group | 37.7 | -19.6
CS(=O)(=O)C1CC(Cl)C=CC1C1CCC1 + hydrogen chloride (Cl) = CS(=O)(=O)C1CCC=CC1C1CCC1 + chlorine (ClCl): reverse of the chlorination of a saturated carbon | 126.6 | 123.2
CS(=O)(=O)C1CCC(O)CC1C1CCC1 = CS(=O)(=O)C1CCC=CC1C1CCC1 + water (O): reverse of the addition of water to the C=C bond | 37.6 | -11.4
CC#CC1C(Cl)C1c1cccs1 + hydrogen chloride (Cl) = CC#CC1CC1c1cccs1 + chlorine (ClCl): reverse of the chlorination of a saturated carbon | 114.6 | 111.7
CC#CCCCc1cccs1 = CC#CC1CC1c1cccs1 + hydrogen ([H][H]): reverse of the opening of the three-membered ring with hydrogen | 146.9 | 112.0